Conformers, calculated (isolated molecules, atoms numbered as in the SMILES, hydrogens last, machine-learned potential, ±0.4 kJ/mol)

COCC(=O)[C@@H](O)c1cccs1:

conformer  shape                                                                                                                     energy above the lowest (kJ/mol)
1          C1-O2-C3-C4 171°; O2-C3-C4-O5 152°; C3-C4-C6-O7 173°; C4-C6-O7-H19 8°; C4-C6-C8-C9 -100°; hydrogen bond O7-H···O5 1.98 Å  0.00
2          C1-O2-C3-C4 -75°; O2-C3-C4-O5 146°; C3-C4-C6-O7 176°; C4-C6-O7-H19 5°; C4-C6-C8-C9 83°; hydrogen bond O7-H···O5 1.98 Å    1.87
3          C1-O2-C3-C4 -75°; O2-C3-C4-O5 146°; C3-C4-C6-O7 173°; C4-C6-O7-H19 8°; C4-C6-C8-C9 -94°; hydrogen bond O7-H···O5 1.98 Å   4.79
4          C1-O2-C3-C4 -78°; O2-C3-C4-O5 5°; C3-C4-C6-O7 178°; C4-C6-O7-H19 -2°; C4-C6-C8-C9 -74°; hydrogen bond O7-H···O5 1.97 Å    8.41
5          C1-O2-C3-C4 73°; O2-C3-C4-O5 7°; C3-C4-C6-O7 -177°; C4-C6-O7-H19 -5°; C4-C6-C8-C9 -76°; hydrogen bond O7-H···O5 1.97 Å    8.87

COC[C@@H](O)C(=O)CCO:

conformer  shape                                                                                                                                                          energy above the lowest (kJ/mol)
1          C1-O2-C3-C4 76°; O2-C3-C4-O5 -78°; C3-C4-O5-H17 121°; C3-C4-C6-O7 -116°; C4-C6-C8-C9 -116°; hydrogen bond O5-H···O7 1.98 Å; hydrogen bond O10-H···O2 1.88 Å    0.00
2          C1-O2-C3-C4 -169°; O2-C3-C4-O5 169°; C3-C4-O5-H17 117°; C3-C4-C6-O7 -112°; C4-C6-C8-C9 -116°; hydrogen bond O5-H···O7 1.97 Å; hydrogen bond O10-H···O2 1.96 Å  3.79
3          C1-O2-C3-C4 179°; O2-C3-C4-O5 -56°; C3-C4-O5-H17 38°; C3-C4-C6-O7 60°; C4-C6-C8-C9 179°; hydrogen bond O5-H···O2 2.19 Å; hydrogen bond O10-H···O7 2.18 Å       3.87
4          C1-O2-C3-C4 -177°; O2-C3-C4-O5 169°; C3-C4-O5-H17 121°; C3-C4-C6-O7 -115°; C4-C6-C8-C9 149°; hydrogen bond O5-H···O7 1.96 Å                                    11.73

COC[C@@H](O)C(=O)CCl:

conformer  shape                                                                                                                        energy above the lowest (kJ/mol)
1          C1-O2-C3-C4 172°; O2-C3-C4-O5 -76°; C3-C4-O5-H16 117°; C3-C4-C6-O7 -123°; C4-C6-C8-Cl9 44°; hydrogen bond O5-H···O7 2.01 Å   0.00
2          C1-O2-C3-C4 80°; O2-C3-C4-O5 -81°; C3-C4-O5-H16 128°; C3-C4-C6-O7 -125°; C4-C6-C8-Cl9 46°; hydrogen bond O5-H···O7 2.00 Å    1.19
3          C1-O2-C3-C4 -176°; O2-C3-C4-O5 177°; C3-C4-O5-H16 104°; C3-C4-C6-O7 -100°; C4-C6-C8-Cl9 70°; hydrogen bond O5-H···O7 2.05 Å  3.23
4          C1-O2-C3-C4 178°; O2-C3-C4-O5 -55°; C3-C4-O5-H16 34°; C3-C4-C6-O7 62°; C4-C6-C8-Cl9 -179°; hydrogen bond O5-H···O2 2.16 Å    4.35
5          C1-O2-C3-C4 -175°; O2-C3-C4-O5 58°; C3-C4-O5-H16 -42°; C3-C4-C6-O7 71°; C4-C6-C8-Cl9 75°; hydrogen bond O5-H···O2 2.22 Å     6.69

COC[C@@H](O)C(=O)CF:

conformer  shape                                                                                                                        energy above the lowest (kJ/mol)
1          C1-O2-C3-C4 79°; O2-C3-C4-O5 -82°; C3-C4-O5-H16 123°; C3-C4-C6-O7 -120°; C4-C6-C8-F9 23°; hydrogen bond O5-H···O7 2.01 Å     0.00
2          C1-O2-C3-C4 -180°; O2-C3-C4-O5 167°; C3-C4-O5-H16 125°; C3-C4-C6-O7 -121°; C4-C6-C8-F9 172°; hydrogen bond O5-H···O7 1.97 Å  3.41
3          C1-O2-C3-C4 180°; O2-C3-C4-O5 -54°; C3-C4-O5-H16 33°; C3-C4-C6-O7 58°; C4-C6-C8-F9 -179°; hydrogen bond O5-H···O2 2.15 Å     4.02
4          C1-O2-C3-C4 -177°; O2-C3-C4-O5 57°; C3-C4-O5-H16 -45°; C3-C4-C6-O7 57°; C4-C6-C8-F9 -179°; hydrogen bond O5-H···O2 2.23 Å    5.46

COC[C@@H](O)C(=O)COC(F)(F)F:

conformer  shape                                                                                                                        energy above the lowest (kJ/mol)
1          C1-O2-C3-C4 179°; O2-C3-C4-O5 171°; C3-C4-O5-H20 108°; C3-C4-C6-O7 -104°; C4-C6-C8-O9 -169°; hydrogen bond O5-H···O7 2.02 Å  0.00
2          C1-O2-C3-C4 -84°; O2-C3-C4-O5 177°; C3-C4-O5-H20 106°; C3-C4-C6-O7 -105°; C4-C6-C8-O9 36°; hydrogen bond O5-H···O7 2.03 Å    0.22
3          C1-O2-C3-C4 -178°; O2-C3-C4-O5 168°; C3-C4-O5-H20 126°; C3-C4-C6-O7 -122°; C4-C6-C8-O9 170°; hydrogen bond O5-H···O7 1.98 Å  1.31
4          C1-O2-C3-C4 179°; O2-C3-C4-O5 -54°; C3-C4-O5-H20 32°; C3-C4-C6-O7 62°; C4-C6-C8-O9 178°; hydrogen bond O5-H···O2 2.15 Å      1.40
5          C1-O2-C3-C4 -176°; O2-C3-C4-O5 57°; C3-C4-O5-H20 -45°; C3-C4-C6-O7 52°; C4-C6-C8-O9 179°; hydrogen bond O5-H···O2 2.22 Å     2.89

COC[C@@H](O)C(=O)C[S@@](C)=O:

conformer  shape                                                                                                                       energy above the lowest (kJ/mol)
1          C1-O2-C3-C4 94°; O2-C3-C4-O5 -68°; C3-C4-O5-H18 173°; C3-C4-C6-O7 79°; C4-C6-C8-S9 -89°; hydrogen bond O5-H···O11 1.82 Å    0.00
2          C1-O2-C3-C4 178°; O2-C3-C4-O5 -69°; C3-C4-O5-H18 61°; C3-C4-C6-O7 61°; C4-C6-C8-S9 72°; hydrogen bond O5-H···O11 1.85 Å     7.59
3          C1-O2-C3-C4 -70°; O2-C3-C4-O5 -170°; C3-C4-O5-H18 170°; C3-C4-C6-O7 92°; C4-C6-C8-S9 -93°; hydrogen bond O5-H···O11 1.84 Å  7.60
4          C1-O2-C3-C4 -81°; O2-C3-C4-O5 71°; C3-C4-O5-H18 61°; C3-C4-C6-O7 51°; C4-C6-C8-S9 84°; hydrogen bond O5-H···O11 1.85 Å      14.36
5          C1-O2-C3-C4 173°; O2-C3-C4-O5 150°; C3-C4-O5-H18 -157°; C3-C4-C6-O7 34°; C4-C6-C8-S9 -65°; hydrogen bond O5-H···O11 1.87 Å  15.58